## Conformers, calculated (isolated molecules, atoms numbered as in the SMILES, hydrogens last, from a machine-learned potential, ±0.004 eV)

### C#C[C@H]1C[C@@H](C(F)(F)F)CO1

{"conformer": "1", "shape": "C4-C5-C6-F7 56°", "energy_above_the_lowest_ev": 0.000}
{"conformer": "2", "shape": "C4-C5-C6-F7 61°", "energy_above_the_lowest_ev": 0.023}

### CCO[C@]1(NO)O[C@](C)(O)[C@]1(NC(=O)C1CCCCC1)C(=O)O

{"conformer": "1", "shape": "C1-C2-O3-C4 175°; C2-O3-C4-N5 78°; O3-C4-N5-O6 43°; C4-N5-O6-H30 -35°; O7-C8-O10-H34 -76°; C13 on C15 equatorial; hydrogen bond O6-H···O3 2.06 Å; hydrogen bond O10-H···O22 1.80 Å", "energy_above_the_lowest_ev": 0.000}
{"conformer": "2", "shape": "C1-C2-O3-C4 173°; C2-O3-C4-N5 70°; O3-C4-N5-O6 69°; C4-N5-O6-H30 -106°; O7-C8-O10-H34 -76°; hydrogen bond O10-H···O22 1.80 Å; hydrogen bond N12-H···O6 2.05 Å", "energy_above_the_lowest_ev": 0.200}
{"conformer": "3", "shape": "C1-C2-O3-C4 -169°; C2-O3-C4-N5 -38°; O3-C4-N5-O6 -56°; C4-N5-O6-H30 -92°; O7-C8-O10-H34 -75°; C13 on C15 equatorial; hydrogen bond O10-H···O22 1.82 Å", "energy_above_the_lowest_ev": 0.214}
{"conformer": "4", "shape": "C1-C2-O3-C4 -80°; C2-O3-C4-N5 128°; O3-C4-N5-O6 -67°; C4-N5-O6-H30 -106°; O7-C8-O10-H34 -76°; C13 on C15 equatorial", "energy_above_the_lowest_ev": 0.300}
{"conformer": "5", "shape": "C1-C2-O3-C4 -104°; C2-O3-C4-N5 161°; O3-C4-N5-O6 -60°; C4-N5-O6-H30 47°; O7-C8-O10-H34 98°; C13 on C15 equatorial; hydrogen bond O6-H···O3 2.16 Å; hydrogen bond O23-H···O10 1.75 Å", "energy_above_the_lowest_ev": 0.376}

### CCO[C@]1(NO)O[C@@](C)(O)[C@@]1(NC(=O)C1CCCCC1)C(=O)O

{"conformer": "1", "shape": "C1-C2-O3-C4 -73°; C2-O3-C4-N5 -34°; O3-C4-N5-O6 -176°; C4-N5-O6-H30 -120°; O7-C8-O10-H34 38°; C13 on C15 equatorial; hydrogen bond O10-H···O6 1.99 Å; hydrogen bond N12-H···O3 2.15 Å; hydrogen bond O23-H···O10 1.85 Å", "energy_above_the_lowest_ev": 0.000}
{"conformer": "2", "shape": "C1-C2-O3-C4 174°; C2-O3-C4-N5 57°; O3-C4-N5-O6 64°; C4-N5-O6-H30 -117°; O7-C8-O10-H34 49°; C13 on C15 equatorial; hydrogen bond N5-H···O22 2.13 Å; hydrogen bond O10-H···O22 2.22 Å", "energy_above_the_lowest_ev": 0.017}
{"conformer": "3", "shape": "C1-C2-O3-C4 -169°; C2-O3-C4-N5 -37°; O3-C4-N5-O6 -53°; C4-N5-O6-H30 -102°; O7-C8-O10-H34 80°; C13 on C15 equatorial; hydrogen bond O10-H···O22 1.82 Å", "energy_above_the_lowest_ev": 0.030}
{"conformer": "4", "shape": "C1-C2-O3-C4 176°; C2-O3-C4-N5 68°; O3-C4-N5-O6 -171°; C4-N5-O6-H30 99°; O7-C8-O10-H34 58°; C13 on C15 equatorial; hydrogen bond O23-H···O6 1.62 Å", "energy_above_the_lowest_ev": 0.085}
{"conformer": "5", "shape": "C1-C2-O3-C4 161°; C2-O3-C4-N5 71°; O3-C4-N5-O6 -72°; C4-N5-O6-H30 -110°; O7-C8-O10-H34 57°; C13 on C15 axial; hydrogen bond O10-H···O22 1.86 Å", "energy_above_the_lowest_ev": 0.113}

### CC(C)Oc1nsnc1F

{"conformer": "1", "shape": "C1-C2-O4-C5 -79°; C2-O4-C5-N6 -2°", "energy_above_the_lowest_ev": 0.000}
{"conformer": "2", "shape": "C1-C2-O4-C5 -64°; C2-O4-C5-N6 0°", "energy_above_the_lowest_ev": 0.104}
{"conformer": "3", "shape": "C1-C2-O4-C5 -167°; C2-O4-C5-N6 -121°", "energy_above_the_lowest_ev": 0.195}
{"conformer": "4", "shape": "C1-C2-O4-C5 -58°; C2-O4-C5-N6 143°", "energy_above_the_lowest_ev": 0.200}